## Proton affinities of COCC(CCCc1ccccc1)C(=O)OC, calculated (isolated molecules, 298.15 K, ±0.6 kcal/mol)

ion formed	atom	proton affinity (kcal/mol)
COCC(CCCc1ccccc1)C(=[OH+])OC	O	214.7